Reaction thermochemistry, calculated (isolated molecules, 298.15 K, from a machine-learned potential, ±0.7 kcal/mol)

reaction: heat of reaction (kcal/mol), ΔG (kcal/mol), log10 K
NC(CBr)C(Cl)C1CC1 + Cl = NC(CBr)CC1CC1 + ClCl: 31.9, 30.6, -22.5
CCBr + NCCC1CC1 = NC(CBr)CC1CC1 + C: -6.7, -4.6, 3.4
CCCCC(N)CBr = NC(CBr)CC1CC1 + [H][H]: 35.5, 27.6, -20.2
CC(C)CC(N)CBr = NC(CBr)CC1CC1 + [H][H]: 36.8, 28.5, -20.9
NC(CBr)CCc1ccccc1[N+](=O)[O-] + O = NC(CBr)CCc1ccccc1 + O[N+](=O)[O-]: 29.2, 27.5, -20.1
NC(CBr)CCc1ccccc1Cl + Cl = NC(CBr)CCc1ccccc1 + ClCl: 31.0, 30.3, -22.2
NC(Cl)(CBr)CCc1ccccc1 + Cl = NC(CBr)CCc1ccccc1 + ClCl: 35.1, 34.5, -25.3
NCC(N)CCc1ccccc1 + Br = NC(CBr)CCc1ccccc1 + N: -4.8, -4.8, 3.6
CC[N+](=O)[O-] + NCCBr = NC(CBr)C[N+](=O)[O-] + C: -4.6, -2.1, 1.5
CC(N)CBr + C[N+](=O)[O-] = NC(CBr)C[N+](=O)[O-] + C: -3.2, -0.5, 0.4
NC(C[N+](=O)[O-])C(Cl)Br + Cl = NC(CBr)C[N+](=O)[O-] + ClCl: 26.2, 25.2, -18.5
NCC(N)C[N+](=O)[O-] + Br = NC(CBr)C[N+](=O)[O-] + N: -3.3, -4.3, 3.2
CC(N)CC(F)(F)F + O=C=O = NC(CC(=O)O)CC(F)(F)F: 6.4, 17.2, -12.6
CNC(=O)CC(N)CC(F)(F)F + O = NC(CC(=O)O)CC(F)(F)F + CN: 7.1, 6.0, -4.4
NC(Cl)(CC(=O)O)CC(F)(F)F + Cl = NC(CC(=O)O)CC(F)(F)F + ClCl: 30.9, 29.5, -21.6
NC(CC(F)(F)F)C(Cl)C(=O)O + Cl = NC(CC(=O)O)CC(F)(F)F + ClCl: 26.0, 24.5, -18.0
COC(=O)CC(N)CC1CC1 + O = NC(CC(=O)O)CC1CC1 + CO: 3.9, 3.6, -2.6
CCC(N)CC1CC1 + O=CO = NC(CC(=O)O)CC1CC1 + C: -12.1, -9.0, 6.6
NC(Cl)(CC(=O)O)CC1CC1 + Cl = NC(CC(=O)O)CC1CC1 + ClCl: 35.6, 35.1, -25.7
CNC(=O)CC(N)CC1CC1 + O = NC(CC(=O)O)CC1CC1 + CN: 6.2, 6.0, -4.4
COC(=O)CC(N)C[N+](=O)[O-] + O = NC(CC(=O)O)C[N+](=O)[O-] + CO: 5.2, 3.9, -2.9
CCC(=O)O + NCC[N+](=O)[O-] = NC(CC(=O)O)C[N+](=O)[O-] + C: -5.5, -2.1, 1.5
NC(Cl)(CC(=O)O)C[N+](=O)[O-] + Cl = NC(CC(=O)O)C[N+](=O)[O-] + ClCl: 32.8, 32.1, -23.5
CC(N)C[N+](=O)[O-] + O=C=O = NC(CC(=O)O)C[N+](=O)[O-]: 6.1, 17.0, -12.5